Conformers (calculated, isolated molecules, atoms numbered as in the SMILES, hydrogens last, ±0.4 kJ/mol)

CSc1cc(CO)[nH]n1:

conformer	shape	energy above the lowest (kJ/mol)
1	C1-S2-C3-C4 -180°; C4-C5-C6-O7 140°; C5-C6-O7-H16 -63°	0.00
2	C1-S2-C3-C4 -178°; C4-C5-C6-O7 169°; C5-C6-O7-H16 173°	2.66
3	C1-S2-C3-C4 179°; C4-C5-C6-O7 42°; C5-C6-O7-H16 48°	6.96
4	C1-S2-C3-C4 -180°; C4-C5-C6-O7 63°; C5-C6-O7-H16 48°	7.26

17
CSc1cc(CO)[nH]n1 conformer 1, 0.00 kJ/mol
C 1.1094 3.3650 0.0138
S -0.5466 2.7244 0.2992
C -0.2221 1.0132 0.1851
C -1.1842 -0.0160 0.3241
C -0.4700 -1.1805 0.1579
C -0.8695 -2.6175 0.2028
O -0.2230 -3.3818 -0.8046
N 0.8115 -0.8134 -0.0567
N 0.9898 0.5266 -0.0581
H 1.7910 3.0064 0.7790
H 1.0253 4.4474 0.0648
H 1.4694 3.0636 -0.9651
H -2.2372 0.0846 0.5166
H -1.9561 -2.6895 0.1342
H -0.5639 -3.0693 1.1449
H -0.5039 -3.0449 -1.6583
H 1.5801 -1.4183 -0.2795

17
CSc1cc(CO)[nH]n1 conformer 2, 2.66 kJ/mol
C 2.4462 -2.3533 -1.1835
S 2.6700 -0.6024 -0.8388
C 1.0555 -0.2001 -0.3081
C 0.6134 1.0881 0.0727
C -0.7113 0.9081 0.4032
C -1.7599 1.8459 0.8992
O -3.0026 1.1605 0.8342
N -0.9792 -0.3978 0.2187
N 0.0842 -1.1035 -0.2245
H 2.1549 -2.8835 -0.2818
H 3.4088 -2.7149 -1.5361
H 1.6900 -2.4947 -1.9495
H 1.1822 2.0002 0.0977
H -1.7723 2.7438 0.2779
H -1.5369 2.1429 1.9269
H -3.6721 1.7017 1.2529
H -1.8710 -0.8409 0.3390

17
CSc1cc(CO)[nH]n1 conformer 3, 6.96 kJ/mol
C 1.2302 -1.3812 -3.0188
S 1.7625 0.0530 -2.0740
C 0.6583 -0.0537 -0.7272
C 0.6205 0.8313 0.3756
C -0.3999 0.3547 1.1669
C -0.9498 0.8380 2.4682
O -1.0674 2.2465 2.5165
N -0.8978 -0.7286 0.5295
N -0.2638 -1.0064 -0.6311
H 1.3503 -2.2875 -2.4333
H 0.1925 -1.2750 -3.3199
H 1.8717 -1.4155 -3.8957
H 1.2436 1.6863 0.5644
H -1.9131 0.3511 2.6553
H -0.2830 0.5725 3.2864
H -1.5038 2.5361 1.7127
H -1.6511 -1.3213 0.8244

17
CSc1cc(CO)[nH]n1 conformer 4, 7.26 kJ/mol
C -3.4333 0.0793 0.8491
S -1.9760 0.1732 1.8989
C -0.7289 0.1504 0.6784
C 0.6616 0.1946 0.9249
C 1.2393 0.1564 -0.3245
C 2.6646 0.1414 -0.7639
O 3.3669 -1.0141 -0.3366
N 0.2158 0.0870 -1.2079
N -1.0000 0.0901 -0.6231
H -3.4233 -0.8374 0.2674
H -3.4771 0.9350 0.1825
H -4.2866 0.0853 1.5224
H 1.1657 0.2436 1.8730
H 2.7056 0.2453 -1.8535
H 3.2001 0.9839 -0.3325
H 2.8330 -1.7834 -0.5454
H 0.2725 0.0694 -2.2092

C=CCC(C)(C)c1cc(C)c(NO)nn1:

conformer	shape	energy above the lowest (kJ/mol)
1	C1-C2-C3-C4 -116°; C2-C3-C4-C5 64°; C3-C4-C7-C8 122°; C9-C11-N12-O13 172°; C11-N12-O13-H32 5°; hydrogen bond O13-H···N14 1.88 Å	0.00
2	C1-C2-C3-C4 -115°; C2-C3-C4-C5 63°; C3-C4-C7-C8 120°; C9-C11-N12-O13 -171°; C11-N12-O13-H32 -6°; hydrogen bond O13-H···N14 1.88 Å	0.09
3	C1-C2-C3-C4 -116°; C2-C3-C4-C5 63°; C3-C4-C7-C8 124°; C9-C11-N12-O13 62°; C11-N12-O13-H32 -130°	1.40
4	C1-C2-C3-C4 121°; C2-C3-C4-C5 67°; C3-C4-C7-C8 -55°; C9-C11-N12-O13 171°; C11-N12-O13-H32 6°; hydrogen bond O13-H···N14 1.88 Å	2.08
5	C1-C2-C3-C4 113°; C2-C3-C4-C5 -61°; C3-C4-C7-C8 116°; C9-C11-N12-O13 171°; C11-N12-O13-H32 6°; hydrogen bond O13-H···N14 1.88 Å	3.97

CC(C)(C)[C@@H]1CCCC[C@@](F)([N+](=O)[O-])CC1:

conformer	shape	energy above the lowest (kJ/mol)
1	C1-C2-C5-C6 178°; C9-C10-N12-O13 46°	0.00
2	C1-C2-C5-C6 -62°; C9-C10-N12-O13 60°	9.74
3	C1-C2-C5-C6 -59°; C9-C10-N12-O13 62°	14.05

CC(C)(C)[C@@H]1CCCC[C@](F)([N+](=O)[O-])CC1:

conformer	shape	energy above the lowest (kJ/mol)
1	C1-C2-C5-C6 71°; C9-C10-N12-O13 114°	0.00
2	C1-C2-C5-C6 177°; C9-C10-N12-O13 125°	1.05
3	C1-C2-C5-C6 -177°; C9-C10-N12-O13 -64°	1.56
4	C1-C2-C5-C6 -174°; C9-C10-N12-O13 125°	2.87
5	C1-C2-C5-C6 73°; C9-C10-N12-O13 104°	3.35

O=C(O)CC(O)(O)C(F)F:

conformer	shape	energy above the lowest (kJ/mol)
1	O1-C2-O3-H11 0°; O1-C2-C4-C5 30°; C2-C4-C5-O6 67°; C4-C5-O6-H14 -179°; C4-C5-O7-H15 50°; hydrogen bond O7-H···O1 1.92 Å	0.00
2	O1-C2-O3-H11 -1°; O1-C2-C4-C5 41°; C2-C4-C5-O6 -169°; C4-C5-O6-H14 101°; C4-C5-O7-H15 32°; hydrogen bond O7-H···O1 1.86 Å	7.20
3	O1-C2-O3-H11 3°; O1-C2-C4-C5 -132°; C2-C4-C5-O6 -70°; C4-C5-O6-H14 52°; C4-C5-O7-H15 177°	10.00
4	O1-C2-O3-H11 -2°; O1-C2-C4-C5 130°; C2-C4-C5-O6 -55°; C4-C5-O6-H14 165°; C4-C5-O7-H15 -46°	12.19
5	O1-C2-O3-H11 -1°; O1-C2-C4-C5 110°; C2-C4-C5-O6 -164°; C4-C5-O6-H14 -171°; C4-C5-O7-H15 -59°	14.09

16
O=C(O)CC(O)(O)C(F)F conformer 1, 0.00 kJ/mol
O 1.9609 -1.3878 -0.0357
C 0.8114 -1.6434 -0.3054
O 0.4532 -2.7714 -0.9298
C -0.3774 -0.7897 0.0411
C -0.0109 0.6878 0.0859
O 0.2980 1.0489 -1.2280
O 1.0217 0.9688 0.9765
C -1.1887 1.5144 0.6050
F -2.3202 1.1898 -0.0627
F -0.9410 2.8246 0.3701
H 1.2648 -3.2724 -1.0855
H -0.7334 -1.1099 1.0218
H -1.1708 -0.9567 -0.6807
H 0.5505 1.9774 -1.2180
H 1.7332 0.3436 0.7735
H -1.3513 1.3759 1.6720

16
O=C(O)CC(O)(O)C(F)F conformer 2, 7.20 kJ/mol
O 0.6478 0.0071 2.1427
C -0.4361 0.0283 1.6048
O -1.5373 -0.4498 2.1876
C -0.7027 0.6317 0.2533
C 0.3868 0.3343 -0.7830
O 0.1871 1.1200 -1.9204
O 1.6699 0.5869 -0.3041
C 0.3132 -1.1124 -1.2688
F -0.8802 -1.3558 -1.8546
F 0.4088 -1.9458 -0.1993
H -1.2702 -0.7907 3.0517
H -1.6692 0.3154 -0.1274
H -0.7243 1.7140 0.3853
H 0.8151 1.8447 -1.8498
H 1.6756 0.4052 0.6504
H 1.1157 -1.3331 -1.9686

16
O=C(O)CC(O)(O)C(F)F conformer 3, 10.00 kJ/mol
O -1.3578 0.0943 -2.6509
C -0.6087 -0.3261 -1.8176
O 0.5954 -0.8703 -2.1366
C -0.8766 -0.3638 -0.3364
C 0.2798 0.1880 0.4920
O 1.4113 -0.6301 0.4852
O 0.5429 1.4659 -0.0021
C -0.1036 0.2511 1.9730
F 0.8368 0.9720 2.6303
F -1.2836 0.8900 2.1311
H 0.6863 -0.7898 -3.0946
H -1.0531 -1.3998 -0.0447
H -1.7743 0.2182 -0.1569
H 1.6289 -0.8106 -0.4360
H 1.2424 1.8470 0.5386
H -0.1661 -0.7362 2.4256

16
O=C(O)CC(O)(O)C(F)F conformer 4, 12.19 kJ/mol
O 1.6244 -1.7711 -1.7227
C 1.1252 -1.3857 -0.7058
O 0.6890 -2.2457 0.2554
C 0.9325 0.0497 -0.3028
C -0.4900 0.3497 0.1561
O -1.3408 -0.0524 -0.8851
O -0.8460 -0.2431 1.3644
C -0.6639 1.8486 0.4082
F 0.2420 2.2763 1.3171
F -0.4473 2.5381 -0.7326
H 0.8375 -3.1368 -0.0854
H 1.1758 0.6661 -1.1626
H 1.6158 0.2840 0.5124
H -2.2332 -0.0877 -0.5287
H -0.5564 -1.1622 1.3350
H -1.6649 2.0721 0.7772

COc1cc(Cl)oc1C1CC1:

conformer	shape	energy above the lowest (kJ/mol)
1	C1-O2-C3-C4 3°; O7-C8-C9-C10 36°	0.00
2	C1-O2-C3-C4 1°; O7-C8-C9-C10 144°	0.44
3	C1-O2-C3-C4 1°; O7-C8-C9-C10 -150°	0.56
4	C1-O2-C3-C4 -7°; O7-C8-C9-C10 -168°	4.05
5	C1-O2-C3-C4 -1°; O7-C8-C9-C10 26°	4.30